Calculated dissociation curves (isolated molecules, molecules kept rigid in the shapes that they have in contact, zero with the same shapes far apart, machine-learned potential, ±0.1 kcal/mol)

NC#CCCl and aniline (Nc1ccccc1), H···N

distance (Å): interaction energy (kcal/mol)
- 1.76: -4.5
- 1.96: -7.5
- 2.16: -8.2
- 2.36: -7.8
- 2.56: -7.0
- 2.86: -5.6
- 3.16: -4.4
- 3.66: -2.9
- 4.16: -1.9
- 5.16: -0.9
- 6.16: -0.4
- 8.16: -0.1

dichloromethane (ClCCl) and hydrogen chloride (Cl), Cl···Cl

- 3.26: -0.9
- 3.46: -2.4
- 3.66: -2.8
- 3.86: -2.6
- 4.06: -2.2
- 4.36: -1.6
- 4.66: -1.1
- 5.16: -0.6
- 5.66: -0.3
- 6.66: -0.1
- 7.66: 0.0
- 9.66: 0.0

C[C@@H](O)C=O and hydrogen bromide (Br), O···Br

- 2.91: -1.6
- 3.11: -4.4
- 3.31: -5.0
- 3.51: -4.7
- 3.71: -4.0
- 4.01: -2.9
- 4.31: -2.1
- 4.81: -1.2
- 5.31: -0.7
- 6.31: -0.3
- 7.31: -0.1
- 9.31: 0.0

N-methylacetamide (CNC(C)=O) and chloromethane (CCl), C···Cl

- 3.03: -2.5
- 3.23: -4.8
- 3.43: -5.3
- 3.63: -5.0
- 3.83: -4.4
- 4.13: -3.5
- 4.43: -2.7
- 4.93: -1.7
- 5.43: -1.1
- 6.43: -0.6
- 7.43: -0.3
- 9.43: -0.1

Fc1cnco1 and fluorobenzene (Fc1ccccc1), N···C

- 3.12: -1.3
- 3.32: -3.2
- 3.52: -3.7
- 3.72: -3.4
- 3.92: -3.0
- 4.22: -2.3
- 4.52: -1.7
- 5.02: -1.0
- 5.52: -0.7
- 6.52: -0.3
- 7.52: -0.2
- 9.52: -0.1

C=CCCC=S and acetamide (CC(N)=O), S···C

- 3.17: -4.8
- 3.37: -6.2
- 3.57: -6.5
- 3.77: -6.4
- 3.97: -5.9
- 4.27: -5.1
- 4.57: -4.3
- 5.07: -3.1
- 5.57: -2.2
- 6.57: -1.0
- 7.57: -0.5
- 9.57: -0.2